## Bonds broken and formed (computed, isolated molecules, 298.15 K, bond dissociation enthalpies in kcal/mol, machine-learned potential, ±0.5 kcal/mol)

C#CCn1ccnn1 + OO -> On1ccnn1 + C#CCO
Broken: N-C in C#CCn1ccnn1 81.1, O-O in OO 50.1
Formed: N-O in On1ccnn1 67.5, C-O in C#CCO 80.6
ΔH = 131.2 - 148.1 = -16.9 kcal/mol